Conformers, calculated (gas phase, atoms numbered as in the SMILES, hydrogens last, from a machine-learned potential, ±0.4 kJ/mol)

**FC(F)(F)[C@H]1C=C(C2CCC2)C1**

conformer: shape | ΔE (kJ/mol)
1: F1-C2-C5-C6 -50°; C6-C7-C8-C9 -129° | 0.0
2: F1-C2-C5-C6 -50°; C6-C7-C8-C9 -3° | 0.6
3: F1-C2-C5-C6 69°; C6-C7-C8-C9 -133° | 2.7

**FC(F)(F)[C@H]1C=C(Cc2ccccc2)C1**

1: F1-C2-C5-C6 -50°; C6-C7-C8-C9 0°; C7-C8-C9-C10 -90° | 0.0
2: F1-C2-C5-C6 -171°; C6-C7-C8-C9 121°; C7-C8-C9-C10 -63° | 0.9
3: F1-C2-C5-C6 71°; C6-C7-C8-C9 -123°; C7-C8-C9-C10 -85° | 1.6
4: F1-C2-C5-C6 -50°; C6-C7-C8-C9 -61°; C7-C8-C9-C10 95° | 10.5

**FC(F)(F)OC1=C[C@H](S)C1**

1: F1-C2-O5-C6 -61°; C2-O5-C6-C7 0°; C7-C8-S9-H13 -46° | 0.0
2: F1-C2-O5-C6 -61°; C2-O5-C6-C7 0°; C7-C8-S9-H13 -180° | 1.7
3: F1-C2-O5-C6 -59°; C2-O5-C6-C7 179°; C7-C8-S9-H13 -45° | 2.2
4: F1-C2-O5-C6 62°; C2-O5-C6-C7 0°; C7-C8-S9-H13 72° | 2.7
5: F1-C2-O5-C6 179°; C2-O5-C6-C7 -179°; C7-C8-S9-H13 71° | 5.0